Calculated conformers (isolated molecules, atoms numbered as in the SMILES, hydrogens last, machine-learned potential, ±0.4 kJ/mol):

CP(C)c1ncc2c(n1)CCC2

conformer: shape; relative energy (kJ/mol)
1: C1-P2-C4-N5 37°; 0.0
2: C1-P2-C4-N5 49°; 9.7

CP(C)c1ncc2c(n1)N(C(=O)NC1(C)CCCCCC1)CN2

conformer: shape | relative energy (kJ/mol)
1: C1-P2-C4-N5 -32°; C8-N10-C11-O12 168°; N10-C11-N13-C14 175°; C11-N13-C14-C15 65°; hydrogen bond N13-H···N9 1.95 Å | 0.0
2: C1-P2-C4-N5 -129°; C8-N10-C11-O12 170°; N10-C11-N13-C14 177°; C11-N13-C14-C15 -64°; hydrogen bond N13-H···N9 1.96 Å | 0.4
3: C1-P2-C4-N5 -126°; C8-N10-C11-O12 177°; N10-C11-N13-C14 -178°; C11-N13-C14-C15 -57°; hydrogen bond N13-H···N9 1.95 Å | 7.0
4: C1-P2-C4-N5 -142°; C8-N10-C11-O12 178°; N10-C11-N13-C14 -178°; C11-N13-C14-C15 179°; hydrogen bond N13-H···N9 1.97 Å | 8.7
5: C1-P2-C4-N5 -131°; C8-N10-C11-O12 174°; N10-C11-N13-C14 179°; C11-N13-C14-C15 -62°; hydrogen bond N13-H···N9 1.96 Å | 9.1

CP(C)c1nccc(OC(F)(F)F)c1C#Cc1ccccc1

1: C1-P2-C4-N5 -109°; C7-C8-O9-C10 1°; C8-O9-C10-F11 179° | 0.0
2: C1-P2-C4-N5 109°; C7-C8-O9-C10 -1°; C8-O9-C10-F11 62° | 0.0
3: C1-P2-C4-N5 109°; C7-C8-O9-C10 -81°; C8-O9-C10-F11 67° | 1.6
4: C1-P2-C4-N5 -110°; C7-C8-O9-C10 -78°; C8-O9-C10-F11 -53° | 2.0